Calculated reaction energies (gas phase, 298.15 K, machine-learned potential, ±3 kJ/mol)

reaction: reaction enthalpy (kJ/mol)
COC(CC(C)Cl)c1ccccc1 ⇌ C=CCC(OC)c1ccccc1 + hydrogen chloride, Cl: 79
C=CC(Cl)C(OC)c1ccccc1 + hydrogen chloride, Cl ⇌ C=CCC(OC)c1ccccc1 + chlorine, ClCl: 121
ethylene, C=C + CCC(OC)c1ccccc1 ⇌ C=CCC(OC)c1ccccc1 + methane, C: -21
COC(CCCO)c1ccccc1 ⇌ C=CCC(OC)c1ccccc1 + water, O: 41
COC(CCCCl)c1ccccc1 ⇌ C=CCC(OC)c1ccccc1 + hydrogen chloride, Cl: 64
C=CCC(OC)c1cccc(Cl)c1 + hydrogen chloride, Cl ⇌ C=CCC(OC)c1ccccc1 + chlorine, ClCl: 124
1-butene, C=CCC + methoxymethylbenzene, COCc1ccccc1 ⇌ C=CCC(OC)c1ccccc1 + methane, C: -31
COC(CC1CC=CCC1)c1ccccc1 ⇌ C=CCC(OC)c1ccccc1 + 1,3-butadiene, C=CC=C: 166
O=C(CC1CC1)NCc1ccc([N+](=O)[O-])o1 + water, O ⇌ O=C(CC1CC1)NCc1ccco1 + nitric acid, O[N+](=O)[O-]: 106
2-aminomethylfuran, NCc1ccco1 + carboxymethylcyclopropane, O=C(O)CC1CC1 ⇌ O=C(CC1CC1)NCc1ccco1 + water, O: -26
O=C(CC1(Cl)CC1)NCc1ccco1 + hydrogen chloride, Cl ⇌ O=C(CC1CC1)NCc1ccco1 + chlorine, ClCl: 121
CC(=O)NCc1ccco1 + methylcyclopropane, CC1CC1 ⇌ O=C(CC1CC1)NCc1ccco1 + methane, C: -14
CC(C)CC(=O)NCc1ccco1 ⇌ O=C(CC1CC1)NCc1ccco1 + hydrogen, [H][H]: 160
CCCCC(=O)NCc1ccco1 ⇌ O=C(CC1CC1)NCc1ccco1 + hydrogen, [H][H]: 153
O=C(CC1CC1)NCc1cc(Cl)co1 + hydrogen chloride, Cl ⇌ O=C(CC1CC1)NCc1ccco1 + chlorine, ClCl: 106
CNC(=O)CC1CC1 + 2-methylfuran, Cc1ccco1 ⇌ O=C(CC1CC1)NCc1ccco1 + methane, C: -13
CSc1ccc(S(=O)CCl)[nH]1 + hydrogen chloride, Cl ⇌ CSc1ccc(S(C)=O)[nH]1 + chlorine, ClCl: 103
CSc1[nH]c(S(C)=O)cc1[N+](=O)[O-] + water, O ⇌ CSc1ccc(S(C)=O)[nH]1 + nitric acid, O[N+](=O)[O-]: 119
CSc1[nH]c(S(C)=O)cc1Cl + hydrogen chloride, Cl ⇌ CSc1ccc(S(C)=O)[nH]1 + chlorine, ClCl: 114
CS(=O)c1ccc(SCCl)[nH]1 + hydrogen chloride, Cl ⇌ CSc1ccc(S(C)=O)[nH]1 + chlorine, ClCl: 115
CS(=O)c1ccc(S(C)=O)[nH]1 + water, O ⇌ CSc1ccc(S(C)=O)[nH]1 + hydrogen peroxide, OO: 205
CSc1cc(Cl)c(S(C)=O)[nH]1 + hydrogen chloride, Cl ⇌ CSc1ccc(S(C)=O)[nH]1 + chlorine, ClCl: 114
CSc1cc([N+](=O)[O-])c(S(C)=O)[nH]1 + water, O ⇌ CSc1ccc(S(C)=O)[nH]1 + nitric acid, O[N+](=O)[O-]: 131
NCC(Cl)S(=O)(=O)NCC(F)(F)F + hydrogen chloride, Cl ⇌ NCCS(=O)(=O)NCC(F)(F)F + chlorine, ClCl: 103
NC(Cl)CS(=O)(=O)NCC(F)(F)F + hydrogen chloride, Cl ⇌ NCCS(=O)(=O)NCC(F)(F)F + chlorine, ClCl: 135
ethylamine, CCN + CS(=O)(=O)NCC(F)(F)F ⇌ NCCS(=O)(=O)NCC(F)(F)F + methane, C: -18
CCNS(=O)(=O)CCN + fluoroform, FC(F)F ⇌ NCCS(=O)(=O)NCC(F)(F)F + methane, C: -25